Calculated isomers of C7H13NO2 (gas phase, 298.15 K, machine-learned potential, ±0.009 eV)

| isomer | relative enthalpy (eV) |
| --- | --- |
| CO[C@H](C=O)/C=C\N(C)C | 0.180 |
| CO[C@H](C=O)/C=C/N(C)C | 0.000 |